Computed electron affinities of radicals (isolated molecules, 298.15 K, ±0.02 eV)

| radical | anion | electron affinity (eV) |
| --- | --- | --- |
| CN(C)CC=CC(=O)[CH]CO | CN(C)CC=CC(=O)[CH-]CO | 2.356 |
| CN(C)CC=CC(=O)CC[O] | CN(C)CC=CC(=O)CC[O-] | 2.370 |
| CN(C)CC=CC(=O)[CH]Cl | CN(C)CC=CC(=O)[CH-]Cl | 2.122 |
| CN(C)CC=CC(=O)[CH]O | CN(C)CC=CC(=O)[CH-]O | 1.728 |
| CN(C)CC=CC(=O)C[O] | CN(C)CC=CC(=O)C[O-] | 2.388 |